**Calculated tautomers (isolated molecules, 298.15 K, ±0.016 eV)**

tautomer A: tautomer B | ΔH (A to B) (eV) | ΔG (A to B) (eV) | B at equilibrium (%)
O=C(O)C1CCN1: OC(O)=C1CCN1 | 1.241 | 1.192 | <1
O=C(O)CC1CCN1: OC(O)=CC1CCN1 | 0.844 | 0.840 | <1
O=CC1CCN1: OC=C1CCN1 | 0.357 | 0.338 | <1
CC(=O)C1CCO1: CC(O)=C1CCO1 | 0.472 | 0.482 | <1
CC(=O)C1CCO1: C=C(O)C1CCO1 | 0.396 | 0.448 | <1
CC(=O)OC1CCO1: C=C(O)OC1CCO1 | 1.054 | 1.103 | <1
COC(=O)C1CCO1: COC(O)=C1CCO1 | 1.131 | 1.105 | <1
O=C(O)CC1CCO1: OC(O)=CC1CCO1 | 0.860 | 0.847 | <1
O=CC1CCO1: OC=C1CCO1 | 0.233 | 0.252 | <1
C#CCC1CC1C=CO: C#CCC1CC1CC=O | -0.204 | -0.245 | >99
C=CC1CC1C(C)=O: C=CC1CC1C(=C)O | 0.693 | 0.723 | <1
C=CC1CC1C(C)=O: C=CC1CC1=C(C)O | 0.937 | 0.934 | <1
C=CC1CC1OC(C)=O: C=CC1CC1OC(=C)O | 1.093 | 1.114 | <1
C=CC1CC1[N+](=O)[O-]: C=CC1CC1=[N+]([O-])O | 1.262 | 1.240 | <1